Calculated proton affinities (isolated molecules, 298.15 K, from a machine-learned potential, ±0.02 eV):

**N#Cc1nnn(C#N)c1Br**

| ion formed | atom | proton affinity (eV) |
| --- | --- | --- |
| N#Cc1[nH+]nn(C#N)c1Br | N | 7.939 |
| N#Cn1nnc(C#[NH+])c1Br | N | 7.714 |
| N#Cc1n[nH+]n(C#N)c1Br | N | 7.494 |

**C1=C(C2CO2)CCC1**

| ion formed | atom | proton affinity (eV) |
| --- | --- | --- |
| C1=C(C2C[OH+]2)CCC1 | O | 8.377 |

**OCC[SiH2]CC(F)F**

| ion formed | atom | proton affinity (eV) |
| --- | --- | --- |
| [OH2+]CC[SiH2]CC(F)F | O | 8.542 |

**CC(=O)CCC(C)=S**

| ion formed | atom | proton affinity (eV) |
| --- | --- | --- |
| CC(=[OH+])CCC(C)=S | O | 9.025 |
| CC(=O)CCC(C)=[SH+] | S | 9.010 |

**CP(C)c1nnnc(Br)c1OC(=O)c1cnncn1**

| ion formed | atom | proton affinity (eV) |
| --- | --- | --- |
| C[PH+](C)c1nnnc(Br)c1OC(=O)c1cnncn1 | P | 9.286 |
| CP(C)c1n[nH+]nc(Br)c1OC(=O)c1cnncn1 | N | 9.264 |
| CP(C)c1[nH+]nnc(Br)c1OC(=O)c1cnncn1 | N | 9.213 |
| CP(C)c1nn[nH+]c(Br)c1OC(=O)c1cnncn1 | N | 9.126 |
| CP(C)c1nnnc(Br)c1OC(=O)c1cn[nH+]cn1 | N | 8.748 |
| CP(C)c1nnnc(Br)c1OC(=O)c1c[nH+]ncn1 | N | 8.687 |
| CP(C)c1nnnc(Br)c1OC(=O)c1cnnc[nH+]1 | N | 8.604 |
| CP(C)c1nnnc(Br)c1OC(=[OH+])c1cnncn1 | O | 8.072 |
| CP(C)c1nnnc(Br)c1[OH+]C(=O)c1cnncn1 | O | 7.339 |

**O=C(O)CC=CC=C[N+](=O)[O-]**

| ion formed | atom | proton affinity (eV) |
| --- | --- | --- |
| O=[N+]([O-])C=CC=CCC(O)=[OH+] | O | 8.510 |
| O=C([OH2+])CC=CC=C[N+](=O)[O-] | O | 7.722 |

**C=CCC(=N)O**

| ion formed | atom | proton affinity (eV) |
| --- | --- | --- |
| C=CCC(=[NH2+])O | N | 9.644 |
| C=CCC(=N)[OH2+] | O | 7.738 |

**NN=Cc1ccc(Cl)cc1**

| ion formed | atom | proton affinity (eV) |
| --- | --- | --- |
| N[NH+]=Cc1ccc(Cl)cc1 | N | 9.326 |
| [NH3+]N=Cc1ccc(Cl)cc1 | N | 9.005 |

**N#Cc1ccncc1O**

| ion formed | atom | proton affinity (eV) |
| --- | --- | --- |
| N#Cc1cc[nH+]cc1O | N | 9.167 |
| [NH+]#Cc1ccncc1O | N | 8.163 |
| N#Cc1ccncc1[OH2+] | O | 7.007 |

**N#CCC(=O)CCC=O**

| ion formed | atom | proton affinity (eV) |
| --- | --- | --- |
| N#CCC(=O)CCC=[OH+] | O | 8.475 |
| [NH+]#CCC(=O)CCC=O | N | 8.377 |

**NCc1cn[nH]c1C=NC1CCc2nonc2C1**

| ion formed | atom | proton affinity (eV) |
| --- | --- | --- |
| [NH3+]Cc1cn[nH]c1C=NC1CCc2nonc2C1 | N | 10.162 |
| NCc1cn[nH]c1C=[NH+]C1CCc2nonc2C1 | N | 10.077 |
| NCc1c[nH+][nH]c1C=NC1CCc2nonc2C1 | N | 9.409 |
| NCc1cn[nH]c1C=NC1CCc2[nH+]onc2C1 | N | 8.829 |